Vibrations (computed, gas phase, harmonic)

C=C[C@H](S/C=C/[S@](C)=O)c1ccc(Cl)cc1, C12H13ClOS2:

Vibrational wavenumbers, cm⁻¹: 14, 21, 32, 40, 64, 93, 105, 125, 162, 199, 212, 237, 240, 279, 296, 308, 357, 367, 388, 398, 414, 468, 489, 527, 620, 640, 691, 716, 724, 744, 761, 792, 834, 840, 860, 869, 943, 947, 952, 958, 972, 973, 982, 1008, 1035, 1114, 1118, 1121, 1148, 1172, 1198, 1199, 1242, 1281, 1295, 1316, 1322, 1328, 1349, 1438, 1453, 1462, 1470, 1531, 1613, 1622, 1646, 1684, 3042, 3071, 3146, 3150, 3153, 3160, 3166, 3184, 3184, 3185, 3213, 3214, 3242
Zero-point energy: 137.1 kcal/mol
Entropy at 298.15 K (vibrations below 60 cm^-1 counted as 60): 566.8 J/(mol K)
Rotational constants (GHz): 1.221, 0.124, 0.119

C=C[C@H](S/C=C\S)C(=O)OC, C7H10O2S2:

Vibrational wavenumbers, cm⁻¹: 17, 47, 53, 87, 116, 128, 156, 169, 198, 235, 272, 300, 328, 382, 431, 467, 532, 619, 678, 687, 716, 762, 805, 838, 926, 933, 944, 965, 981, 1014, 1045, 1172, 1186, 1188, 1208, 1224, 1241, 1319, 1345, 1358, 1463, 1480, 1497, 1507, 1600, 1690, 1784, 2673, 3068, 3105, 3147, 3151, 3176, 3185, 3188, 3194, 3243
Zero-point energy: 99.0 kcal/mol
Entropy at 298.15 K (vibrations below 60 cm^-1 counted as 60): 485.9 J/(mol K)
Rotational constants (GHz): 1.363, 0.442, 0.385

C=C[C@H](S/C=C\S)C(F)F, C6H8F2S2:

Vibrational wavenumbers, cm⁻¹: 25, 47, 70, 88, 112, 171, 210, 226, 276, 290, 367, 380, 442, 531, 548, 619, 684, 706, 760, 814, 831, 895, 926, 947, 981, 1009, 1017, 1109, 1159, 1181, 1202, 1222, 1311, 1329, 1342, 1398, 1410, 1466, 1604, 1688, 2678, 3081, 3107, 3146, 3169, 3183, 3193, 3242
Zero-point energy: 80.3 kcal/mol
Entropy at 298.15 K (vibrations below 60 cm^-1 counted as 60): 456.0 J/(mol K)
Rotational constants (GHz): 1.746, 0.465, 0.402

C=C[C@H](S/C=C\S)[S@@](C)=O, C6H10OS3:

Vibrational wavenumbers, cm⁻¹: 20, 56, 70, 84, 116, 147, 212, 213, 225, 257, 299, 323, 374, 380, 427, 465, 537, 556, 684, 693, 716, 745, 806, 829, 942, 950, 951, 958, 969, 980, 1015, 1112, 1146, 1198, 1206, 1226, 1323, 1327, 1334, 1457, 1459, 1470, 1597, 1679, 2675, 3045, 3082, 3150, 3154, 3160, 3163, 3183, 3210, 3246
Zero-point energy: 92.3 kcal/mol
Entropy at 298.15 K (vibrations below 60 cm^-1 counted as 60): 476.3 J/(mol K)
Rotational constants (GHz): 1.390, 0.465, 0.391

C=C[C@H](S/C=C/S)[Si](C)(C)C, C8H16S2Si:

Vibrational wavenumbers, cm⁻¹: 22, 30, 56, 76, 85, 127, 133, 140, 155, 162, 174, 191, 203, 204, 222, 254, 259, 307, 320, 369, 416, 599, 646, 676, 681, 704, 714, 761, 764, 784, 817, 821, 836, 867, 868, 883, 925, 955, 958, 972, 1020, 1119, 1134, 1214, 1246, 1289, 1291, 1297, 1298, 1320, 1453, 1456, 1459, 1460, 1468, 1468, 1477, 1606, 1673, 2699, 3029, 3029, 3029, 3032, 3109, 3111, 3112, 3116, 3119, 3120, 3140, 3151, 3155, 3180, 3235
Zero-point energy: 134.7 kcal/mol
Entropy at 298.15 K (vibrations below 60 cm^-1 counted as 60): 555.3 J/(mol K)
Rotational constants (GHz): 1.320, 0.313, 0.282